**Computed enthalpies of homolysis (isolated molecules, 298.15 K, from a machine-learned potential, ±0.02 eV)**

**[SiH3]OCc1ccc(Cl)cc1**

bond  radicals formed                               enthalpy of homolysis (eV)
C-H   [SiH3]OCc1c[c]c(Cl)cc1 + hydrogen atom, [H]   4.958
C-H   [SiH3]OCc1[c]cc(Cl)cc1 + hydrogen atom, [H]   4.887
O-Si  [SiH3] + [O]Cc1ccc(Cl)cc1                     4.852
C-C   [CH2]O[SiH3] + Clc1cc[c]cc1                   4.346
C-Cl  [SiH3]OCc1cc[c]cc1 + chlorine atom, [Cl]      4.204
Si-H  [SiH2]OCc1ccc(Cl)cc1 + hydrogen atom, [H]     4.022
C-H   [SiH3]O[CH]c1ccc(Cl)cc1 + hydrogen atom, [H]  3.602
C-O   [O][SiH3] + [CH2]c1ccc(Cl)cc1                 3.593

**C#Cc1nccc(O)n1**

bond  radicals formed                         enthalpy of homolysis (eV)
C-H   [C]#Cc1nccc(O)n1 + hydrogen atom, [H]   5.810
C-C   [C]#C + Oc1ccn[c]n1                     5.774
C-H   C#Cc1nc[c]c(O)n1 + hydrogen atom, [H]   5.047
C-O   C#Cc1n[c]ccn1 + hydroxyl radical, [OH]  5.044
C-H   C#Cc1n[c]cc(O)n1 + hydrogen atom, [H]   4.689
O-H   C#Cc1nccc([O])n1 + hydrogen atom, [H]   4.532

**CC#CC1CCN=N1**

bond  radicals formed                        enthalpy of homolysis (eV)
C-C   methyl radical, [CH3] + [C]#CC1CCN=N1  5.481
C-C   [C]#CC + [CH]1CCN=N1                   4.705
C-H   CC#CC1[CH]CN=N1 + hydrogen atom, [H]   4.316
C-H   [CH2]C#CC1CCN=N1 + hydrogen atom, [H]  3.951
C-H   CC#CC1C[CH]N=N1 + hydrogen atom, [H]   3.757
C-H   CC#C[C]1CCN=N1 + hydrogen atom, [H]    3.367

**C#Cc1cc(OC(C)=O)ccn1**

bond  radicals formed                                enthalpy of homolysis (eV)
C-C   [C]#C + CC(=O)Oc1c[c]ncc1                      5.774
C-H   [C]#Cc1cc(OC(C)=O)ccn1 + hydrogen atom, [H]    5.759
C-H   C#Cc1[c]c(OC(C)=O)ccn1 + hydrogen atom, [H]    4.966
C-H   C#Cc1cc(OC(C)=O)[c]cn1 + hydrogen atom, [H]    4.949
C-H   C#Cc1cc(OC(C)=O)c[c]n1 + hydrogen atom, [H]    4.675
C-O   C#Cc1c[c]ccn1 + CC([O])=O                      4.319
C-H   C#Cc1cc(OC([CH2])=O)ccn1 + hydrogen atom, [H]  4.271
C-C   C#Cc1cc(O[C]=O)ccn1 + methyl radical, [CH3]    4.061
C-O   C#Cc1cc([O])ccn1 + acetyl radical, C[C]=O      3.552

**C=C(C)C(=O)C(=O)CCl**

bond  radicals formed                               enthalpy of homolysis (eV)
C-H   [CH]=C(C)C(=O)C(=O)CCl + hydrogen atom, [H]   4.831
C-C   C=[C]C(=O)C(=O)CCl + methyl radical, [CH3]    4.489
C-C   C=[C]C + O=[C]C(=O)CCl                        3.978
C-H   [CH2]C(=C)C(=O)C(=O)CCl + hydrogen atom, [H]  3.924
C-H   C=C(C)C(=O)C(=O)[CH]Cl + hydrogen atom, [H]   3.857
C-C   C=C(C)C(=O)[C]=O + [CH2]Cl                    3.337
C-Cl  [CH2]C(=O)C(=O)C(=C)C + chlorine atom, [Cl]   3.235
C-C   C=C(C)[C]=O + O=[C]CCl                        3.110

**Sc1ccnc(C2CC2)n1**

bond  radicals formed                             enthalpy of homolysis (eV)
C-H   Sc1[c]cnc(C2CC2)n1 + hydrogen atom, [H]     4.996
C-C   Sc1ccn[c]n1 + [CH]1CC1                      4.940
C-H   Sc1ccnc(C2[CH]C2)n1 + hydrogen atom, [H]    4.796
C-H   Sc1c[c]nc(C2CC2)n1 + hydrogen atom, [H]     4.625
C-H   Sc1ccnc([C]2CC2)n1 + hydrogen atom, [H]     4.487
S-H   [S]c1ccnc(C2CC2)n1 + hydrogen atom, [H]     3.859
C-S   sulfanyl radical, [SH] + [c]1ccnc(C2CC2)n1  3.679

**CCc1ccc(C=O)cn1**

bond  radicals formed                             enthalpy of homolysis (eV)
C-H   CCc1c[c]c(C=O)cn1 + hydrogen atom, [H]      4.900
C-H   CCc1[c]cc(C=O)cn1 + hydrogen atom, [H]      4.899
C-H   CCc1ccc(C=O)[c]n1 + hydrogen atom, [H]      4.636
C-H   [CH2]Cc1ccc(C=O)cn1 + hydrogen atom, [H]    4.422
C-C   ethyl radical, [CH2]C + O=Cc1cc[c]nc1       4.327
C-C   CCc1cc[c]cn1 + formyl radical, [CH]=O       4.315
C-H   CCc1ccc([C]=O)cn1 + hydrogen atom, [H]      3.950
C-H   C[CH]c1ccc(C=O)cn1 + hydrogen atom, [H]     3.746
C-C   methyl radical, [CH3] + [CH2]c1ccc(C=O)cn1  3.395

**COc1ccc(CC(=O)CBr)cc1**

bond  radicals formed                                 enthalpy of homolysis (eV)
C-H   COc1c[c]c(CC(=O)CBr)cc1 + hydrogen atom, [H]    4.897
C-H   COc1[c]cc(CC(=O)CBr)cc1 + hydrogen atom, [H]    4.889
C-O   methoxy radical, C[O] + O=C(CBr)Cc1cc[c]cc1     4.429
C-C   COc1cc[c]cc1 + [CH2]C(=O)CBr                    4.267
C-H   [CH2]Oc1ccc(CC(=O)CBr)cc1 + hydrogen atom, [H]  4.241
C-H   COc1ccc(CC(=O)[CH]Br)cc1 + hydrogen atom, [H]   4.002
C-C   COc1ccc(C[C]=O)cc1 + [CH2]Br                    3.576
C-H   COc1ccc([CH]C(=O)CBr)cc1 + hydrogen atom, [H]   3.561
C-C   [CH2]c1ccc(OC)cc1 + O=[C]CBr                    3.106
C-O   methyl radical, [CH3] + [O]c1ccc(CC(=O)CBr)cc1  2.827
C-Br  [CH2]C(=O)Cc1ccc(OC)cc1 + bromine atom, [Br]    2.753